## Conformers, computed (gas phase, atoms numbered as in the SMILES, hydrogens last, from a machine-learned potential, ±0.004 eV)

### CC(=O)O/C=C/[C@H](C=O)CCO

| conformer | shape | ΔE (eV) |
| --- | --- | --- |
| 1 | C1-C2-O4-C5 -179°; C2-O4-C5-C6 -177°; C5-C6-C7-C8 -106°; C6-C7-C8-O9 -112°; C6-C7-C10-C11 -159°; hydrogen bond O12-H···O9 2.26 Å | 0.000 |
| 2 | C1-C2-O4-C5 179°; C2-O4-C5-C6 177°; C5-C6-C7-C8 -115°; C6-C7-C8-O9 -118°; C6-C7-C10-C11 -64° | 0.001 |
| 3 | C1-C2-O4-C5 178°; C2-O4-C5-C6 176°; C5-C6-C7-C8 -117°; C6-C7-C8-O9 -124°; C6-C7-C10-C11 -70° | 0.022 |
| 4 | C1-C2-O4-C5 179°; C2-O4-C5-C6 175°; C5-C6-C7-C8 -111°; C6-C7-C8-O9 -112°; C6-C7-C10-C11 -170° | 0.025 |
| 5 | C1-C2-O4-C5 -180°; C2-O4-C5-C6 180°; C5-C6-C7-C8 -109°; C6-C7-C8-O9 -112°; C6-C7-C10-C11 -169° | 0.059 |

### CC(=O)O/C=C\[C@H](C=O)CCO

| conformer | shape | ΔE (eV) |
| --- | --- | --- |
| 1 | C1-C2-O4-C5 -177°; C2-O4-C5-C6 140°; C5-C6-C7-C8 38°; C6-C7-C8-O9 -138°; C6-C7-C10-C11 55°; hydrogen bond O12-H···O9 1.98 Å | 0.000 |
| 2 | C1-C2-O4-C5 -180°; C2-O4-C5-C6 -116°; C5-C6-C7-C8 -134°; C6-C7-C8-O9 -7°; C6-C7-C10-C11 -63° | 0.020 |
| 3 | C1-C2-O4-C5 -180°; C2-O4-C5-C6 -179°; C5-C6-C7-C8 -51°; C6-C7-C8-O9 153°; C6-C7-C10-C11 176°; hydrogen bond O12-H···O9 2.18 Å | 0.028 |
| 4 | C1-C2-O4-C5 180°; C2-O4-C5-C6 -174°; C5-C6-C7-C8 -100°; C6-C7-C8-O9 -114°; C6-C7-C10-C11 -171° | 0.029 |
| 5 | C1-C2-O4-C5 -178°; C2-O4-C5-C6 -173°; C5-C6-C7-C8 45°; C6-C7-C8-O9 -142°; C6-C7-C10-C11 -168°; hydrogen bond O12-H···O9 1.88 Å | 0.036 |